## Conformers (calculated, gas phase, atoms numbered as in the SMILES, hydrogens last, from a machine-learned potential, ±0.1 kcal/mol)

### C#C[C@@]1(S)CCC[C@@H]2[C@@H](CC[C@H]3COCS[C@@H]32)C1

conformer	shape	energy above the lowest (kcal/mol)
1	C2-C3-S4-H20 51°; C7 on C8 axial; C18 on C9 equatorial; C13 on C12 equatorial; S16 on C17 equatorial; C11 on C12 equatorial; C8 on C17 equatorial	0.00
2	C2-C3-S4-H20 -66°; C7 on C8 axial; C18 on C9 equatorial; C13 on C12 equatorial; S16 on C17 equatorial; C11 on C12 equatorial; C8 on C17 equatorial	0.39
3	C2-C3-S4-H20 177°; C7 on C8 axial; C18 on C9 equatorial; C13 on C12 equatorial; S16 on C17 equatorial; C11 on C12 equatorial; C8 on C17 equatorial	0.95
4	C2-C3-S4-H20 -52°; C7 on C8 axial; C18 on C9 equatorial; C13 on C12 equatorial; S16 on C17 equatorial; C11 on C12 equatorial; C8 on C17 equatorial	1.29
5	C2-C3-S4-H20 -59°; C7 on C8 axial; C18 on C9 equatorial; C13 on C12 equatorial; S16 on C17 equatorial; C11 on C12 equatorial; C8 on C17 equatorial	1.81

### C#C[C@@]1(S)CS[C@@H](F)[C@@H]1Cl

conformer	shape	energy above the lowest (kcal/mol)
1	C2-C3-S4-H12 -178°	0.00
2	C2-C3-S4-H12 -51°	0.24
3	C2-C3-S4-H12 31°	0.38
4	C2-C3-S4-H12 163°	1.11
5	C2-C3-S4-H12 73°	2.20

### C#C[C@@]1(S)CS[C@@H](F)[C@H]1Cl

conformer	shape	energy above the lowest (kcal/mol)
1	C2-C3-S4-H12 -55°	0.00
2	C2-C3-S4-H12 160°	1.36
3	C2-C3-S4-H12 56°	1.43
4	C2-C3-S4-H12 -37°	1.46

### C#C[C@@]1(S)CS[C@H](F)[C@@H]1Cl

conformer	shape	energy above the lowest (kcal/mol)
1	C2-C3-S4-H12 178°	0.00
2	C2-C3-S4-H12 -177°	0.62
3	C2-C3-S4-H12 -66°	0.67
4	C2-C3-S4-H12 32°	1.25

### C#C[C@@]1(S)CS[C@H](F)[C@H]1Cl

conformer	shape	energy above the lowest (kcal/mol)
1	C2-C3-S4-H12 176°	0.00
2	C2-C3-S4-H12 -57°	0.76
3	C2-C3-S4-H12 -31°	1.84
4	C2-C3-S4-H12 58°	2.01

### C#C[C@@]1(S)CS[C@@](S)(B(O)O)[C@@H](F)C1

conformer	shape	energy above the lowest (kcal/mol)
1	C2-C3-S4-H16 -34°; S6-C7-S8-H19 57°; S6-C7-B9-O10 -31°; C7-B9-O10-H20 7°; C7-B9-O11-H21 177°; C2 on C3 equatorial; S4 on C3 axial; S8 on C7 equatorial; B9 on C7 axial; F13 on C12 equatorial	0.00
2	C2-C3-S4-H16 -178°; S6-C7-S8-H19 -173°; S6-C7-B9-O10 -101°; C7-B9-O10-H20 -3°; C7-B9-O11-H21 -179°	2.91
3	C2-C3-S4-H16 178°; S6-C7-S8-H19 60°; S6-C7-B9-O10 -44°; C7-B9-O10-H20 -179°; C7-B9-O11-H21 4°	3.41
4	C2-C3-S4-H16 179°; S6-C7-S8-H19 -177°; S6-C7-B9-O10 152°; C7-B9-O10-H20 -4°; C7-B9-O11-H21 -176°	3.85
5	C2-C3-S4-H16 42°; S6-C7-S8-H19 64°; S6-C7-B9-O10 8°; C7-B9-O10-H20 -4°; C7-B9-O11-H21 8°	5.61